Bond lengths and angles (computed, isolated molecules, atoms numbered as in the SMILES, hydrogens last)

CC(=O)C/C=N/C(=O)CC1CCC1:

bond	length (Å)
C1-C2	1.504
C2=O3	1.211
C2-C4	1.520
C4-C5	1.491
C5=N6	1.269
N6-C7	1.418
C7=O8	1.208
C7-C9	1.506
C9-C10	1.519
C10-C11	1.544
C11-C12	1.545
C12-C13	1.545
C13-C10	1.546

angle	value (degrees)
C1-C2-O3	122.5
C1-C2-C4	116.3
O3-C2-C4	121.2
C2-C4-C5	111.3
C4-C5-N6	121.1
C5-N6-C7	116.6
N6-C7-O8	122.0
N6-C7-C9	113.3
O8-C7-C9	124.6
C7-C9-C10	111.7
C9-C10-C11	118.7
C9-C10-C13	118.7
C11-C10-C13	88.3
C10-C11-C12	88.1

CC(=O)C/C=N\C(=O)CC1CCC1:

bond	length (Å)
C1-C2	1.499
C2=O3	1.209
C2-C4	1.530
C4-C5	1.505
C5=N6	1.270
N6-C7	1.405
C7=O8	1.211
C7-C9	1.508
C9-C10	1.509
C10-C11	1.545
C11-C12	1.545
C12-C13	1.544
C13-C10	1.544

angle	value (degrees)
C1-C2-O3	123.7
C1-C2-C4	116.6
O3-C2-C4	119.8
C2-C4-C5	107.6
C4-C5-N6	127.0
C5-N6-C7	120.8
N6-C7-O8	121.9
N6-C7-C9	113.9
O8-C7-C9	124.0
C7-C9-C10	113.1
C9-C10-C11	118.3
C9-C10-C13	118.8
C11-C10-C13	88.2
C10-C11-C12	88.2

CC(=O)C/C=N\C(=O)CCC(C)=O:

bond	length (Å)
C1-C2	1.502
C2=O3	1.210
C2-C4	1.524
C4-C5	1.500
C5=N6	1.269
N6-C7	1.398
C7=O8	1.211
C7-C9	1.512
C9-C10	1.514
C10-C11	1.513
C11-C12	1.502
C11=O13	1.214

angle	value (degrees)
C1-C2-O3	122.9
C1-C2-C4	115.7
O3-C2-C4	121.4
C2-C4-C5	111.7
C4-C5-N6	125.8
C5-N6-C7	121.0
N6-C7-O8	122.7
N6-C7-C9	113.7
O8-C7-C9	123.4
C7-C9-C10	110.6
C9-C10-C11	112.3
C10-C11-C12	116.4
C10-C11-O13	121.6
C12-C11-O13	122.0

CC(=O)C/C=N/C(=O)CCCl:

bond	length (Å)
C1-C2	1.504
C2=O3	1.210
C2-C4	1.520
C4-C5	1.490
C5=N6	1.271
N6-C7	1.415
C7=O8	1.209
C7-C9	1.506
C9-C10	1.511
C10-Cl11	1.785

angle	value (degrees)
C1-C2-O3	122.7
C1-C2-C4	116.0
O3-C2-C4	121.4
C2-C4-C5	112.2
C4-C5-N6	120.9
C5-N6-C7	116.3
N6-C7-O8	122.9
N6-C7-C9	113.2
O8-C7-C9	123.8
C7-C9-C10	111.5
C9-C10-Cl11	110.0

CC(=O)C/C=N\C(=O)CCCl:

bond	length (Å)
C1-C2	1.502
C2=O3	1.210
C2-C4	1.524
C4-C5	1.500
C5=N6	1.268
N6-C7	1.399
C7=O8	1.209
C7-C9	1.515
C9-C10	1.509
C10-Cl11	1.793

angle	value (degrees)
C1-C2-O3	122.9
C1-C2-C4	115.7
O3-C2-C4	121.4
C2-C4-C5	111.6
C4-C5-N6	125.5
C5-N6-C7	121.2
N6-C7-O8	122.9
N6-C7-C9	113.5
O8-C7-C9	123.4
C7-C9-C10	111.6
C9-C10-Cl11	110.6

CC(=O)C/C=N/C(=O)Cc1ccc(C)cc1:

bond	length (Å)
C1-C2	1.501
C2=O3	1.209
C2-C4	1.529
C4-C5	1.494
C5=N6	1.271
N6-C7	1.414
C7=O8	1.207
C7-C9	1.514
C9-C10	1.507
C10:C11	1.390
C11:C12	1.393
C12:C13	1.392
C13-C14	1.503
C13:C15	1.397
C15:C16	1.388
C16:C10	1.396

angle	value (degrees)
C1-C2-O3	123.3
C1-C2-C4	116.0
O3-C2-C4	120.7
C2-C4-C5	107.4
C4-C5-N6	121.6
C5-N6-C7	116.7
N6-C7-O8	122.9
N6-C7-C9	113.2
O8-C7-C9	123.9
C7-C9-C10	112.3
C9-C10-C11	121.6
C9-C10-C16	120.1
C11-C10-C16	118.3
C10-C11-C12	120.8